## Enthalpies of isomers (calculated, gas phase, 298.15 K)

### C5H7F3OSi (±1.9 kJ/mol)

isomer	relative enthalpy (kJ/mol)
C#CC[SiH2]COC(F)(F)F	102
C#CC[SiH2]OCC(F)(F)F	0

### C10H12O2 (±0.9 kJ/mol)

isomer	relative enthalpy (kJ/mol)
CC#C[C@@H]1C=CCC[C@@H]1C(=O)O	0
CC#C[C@@H]1C=CCC[C@H]1C(=O)O	0

### C8H15NO2S (±0.9 kJ/mol)

isomer	relative enthalpy (kJ/mol)
CSCC(=O)O/N=C\C(C)(C)C	12
CSCC(=O)O/N=C/C(C)(C)C	0

### C16H18F3N3O2 (±1.4 kJ/mol)

isomer	relative enthalpy (kJ/mol)
FC(F)(F)O[C@@H]1OCNC[C@H]1CCCc1cccc2cncnc12	0
FC(F)(F)O[C@@H]1OCNC[C@@H]1CCCc1cccc2cncnc12	2

### C15H21ClF3N3O2 (±1.4 kJ/mol)

isomer	relative enthalpy (kJ/mol)
C[C@@H](c1cnn[nH]1)C1(O[C@@]2(OC(F)(F)F)CC[C@H]2Cl)CCCCC1	0
C[C@@H](c1cnn[nH]1)C1(O[C@@]2(OC(F)(F)F)CC[C@@H]2Cl)CCCCC1	22
C[C@@H](c1cnn[nH]1)C1(O[C@]2(OC(F)(F)F)CC[C@@H]2Cl)CCCCC1	3

### C6H13NO2 (±1.7 kJ/mol)

isomer	relative enthalpy (kJ/mol)
C/N=C(/CO)CCCO	0
C/N=C(/CCO)COC	48
C/N=C(/CO)CCOC	43
CC(C)(C)CC[N+](=O)[O-]	147

### C6H9NO2 (±1.7 kJ/mol)

isomer	relative enthalpy (kJ/mol)
CC#CCNOC(C)=O	0
C#CCCNOC(C)=O	10

### C7H13NO (±0.8 kJ/mol)

isomer	relative enthalpy (kJ/mol)
C=CC/C(CCO)=N\C	0
C=CC/C(CCO)=N/C	15